Conformers of O=C[C@H](O)C(=O)OCCc1ccccc1 (calculated, isolated molecules, atoms numbered as in the SMILES, hydrogens last, machine-learned potential, ±0.1 kcal/mol)

| conformer | shape | ΔE (kcal/mol) |
| --- | --- | --- |
| 1 | O1-C2-C3-O4 -150°; C2-C3-O4-H18 -113°; C2-C3-C5-O6 113°; C3-C5-O7-C8 175°; C5-O7-C8-C9 -105°; hydrogen bond O4-H···O6 2.03 Å | 0.00 |
| 2 | O1-C2-C3-O4 3°; C2-C3-O4-H18 -8°; C2-C3-C5-O6 110°; C3-C5-O7-C8 174°; C5-O7-C8-C9 -68°; hydrogen bond O4-H···O1 2.05 Å | 0.22 |
| 3 | O1-C2-C3-O4 0°; C2-C3-O4-H18 -4°; C2-C3-C5-O6 -68°; C3-C5-O7-C8 180°; C5-O7-C8-C9 -82°; hydrogen bond O4-H···O1 2.05 Å | 1.25 |
| 4 | O1-C2-C3-O4 -149°; C2-C3-O4-H18 -117°; C2-C3-C5-O6 115°; C3-C5-O7-C8 179°; C5-O7-C8-C9 82°; hydrogen bond O4-H···O6 2.03 Å | 1.27 |
| 5 | O1-C2-C3-O4 -154°; C2-C3-O4-H18 -115°; C2-C3-C5-O6 113°; C3-C5-O7-C8 178°; C5-O7-C8-C9 -178°; hydrogen bond O4-H···O6 2.04 Å | 1.54 |